A relaxed molecule: calculated positions (Å); atoms in no particular order

atom x y z
C1 -0.044 2.310 1.506
C2 -0.643 -1.418 -0.849
O3 -1.125 -1.715 0.443
H4 -0.416 2.505 2.502
H5 -2.640 -2.640 1.407
H6 -0.222 0.182 1.701
H7 -3.119 -1.839 -0.106
C8 -2.339 -2.428 0.386
H9 1.284 1.602 -2.042
C10 0.688 -0.687 -0.740
H11 -0.506 -2.346 -1.414
C12 0.549 0.728 -0.226
H13 1.068 3.927 -1.253
H14 -1.362 -0.789 -1.388
H15 2.624 -0.916 0.190
H16 -2.215 -3.371 -0.157
C17 0.788 3.111 -0.601
C18 0.909 1.798 -1.045
C19 0.311 3.370 0.678
C20 1.683 -1.451 0.124
H21 1.285 -1.624 1.119
H22 0.215 4.389 1.026
Cl23 2.054 -3.061 -0.564
H24 1.097 -0.637 -1.753
C25 0.074 0.999 1.060

Bonds of each atom but hydrogen, with their lengths:
C1: H4 1.081, C19 1.391, C25 1.390
C2: O3 1.411, C10 1.522, H11 1.095, H14 1.097
O3: C2 1.411, C8 1.409
C8: O3 1.409, H5 1.085, H7 1.094, H16 1.095
C10: C2 1.522, C12 1.512, C20 1.523, H24 1.094
C12: C10 1.512, C18 1.395, C25 1.397
C17: H13 1.081, C18 1.391, C19 1.389
C18: H9 1.083, C12 1.395, C17 1.391
C19: C1 1.391, C17 1.389, H22 1.081
C20: C10 1.523, H15 1.084, H21 1.086, Cl23 1.790
Cl23: C20 1.790
C25: C1 1.390, H6 1.080, C12 1.397

Aromatic bonds: C1:C19, C1:C25, C12:C18, C12:C25, C17:C18, C17:C19

SMILES: COC[C@H](CCl)c1ccccc1

Atoms in the order of the SMILES: C8, O3, C2, C10, C20, Cl23, C12, C18, C17, C19, C1, C25